Enthalpies of homolysis, calculated (gas phase, 298.15 K, some bonds left out, from a machine-learned potential, ±1.9 kJ/mol)

**c1n[nH]c2c1CCC2**

bond: radicals formed; enthalpy of homolysis (kJ/mol)
- C-H: [CH]1CCc2cn[nH]c21 + [H] (hydrogen atom); 363
- C-H: [CH]1CCc2[nH]ncc21 + [H] (hydrogen atom); 376
- C-H: [CH]1Cc2cn[nH]c2C1 + [H] (hydrogen atom); 406
- N-H: C1=N[N]C2=C1CCC2 + [H] (hydrogen atom); 432
- C-H: [c]1n[nH]c2c1CCC2 + [H] (hydrogen atom); 488

**ClC1CNCCCN1**

- C-Cl: [Cl] (chlorine atom) + [CH]1CNCCCN1; 340
- C-H: Cl[C]1CNCCCN1 + [H] (hydrogen atom); 395
- C-H: ClC1CN[CH]CCN1 + [H] (hydrogen atom); 397
- C-H: ClC1CNCC[CH]N1 + [H] (hydrogen atom); 401
- N-H: ClC1C[N]CCCN1 + [H] (hydrogen atom); 401
- C-H: ClC1CNC[CH]CN1 + [H] (hydrogen atom); 413
- N-H: ClC1CNCCC[N]1 + [H] (hydrogen atom); 416